## Calculated bond dissociation enthalpies of CC(C)c1cnnnc1 (gas phase, 298.15 K, ±0.5 kcal/mol)

bond: radicals formed; bond dissociation enthalpy (kcal/mol)
- C-C: methyl radical ([CH3]) + C[CH]c1cnnnc1; 76.6
- C-H: C[C](C)c1cnnnc1 + hydrogen atom ([H]); 85.7
- C-C: isopropyl radical (C[CH]C) + [c]1cnnnc1; 100.9
- C-H: [CH2]C(C)c1cnnnc1 + hydrogen atom ([H]); 101.9
- C-H: CC(C)c1[c]nnnc1 + hydrogen atom ([H]); 105.9